Effects of one substituent (calculated, isolated molecules, 298.15 K, from a machine-learned potential, ±0.02 eV)

Bond dissociation enthalpy

substituent: molecule; product; bond dissociation enthalpy (eV)
- H: NCC(=O)NCCl; NC[C]=O + [NH]CCl; 4.223
- benzyl: NC(Cc1ccccc1)C(=O)NCCl; NC([C]=O)Cc1ccccc1 + [NH]CCl; 4.290
- amino: NC(N)C(=O)NCCl; NC(N)[C]=O + [NH]CCl; 4.309
- dimethylamino: CN(C)C(N)C(=O)NCCl; CN(C)C(N)[C]=O + [NH]CCl; 4.353
- formyl: NC(C=O)C(=O)NCCl; NC([C]=O)C=O + [NH]CCl; 4.382

- H: CC(C)c1ccccc1; CC(C)c1[c]cccc1 + [H]; 4.852
- formyl: CC(C)c1ccc(C=O)cc1; CC(C)c1[c]cc(C=O)cc1 + [H]; 4.858
- fluoro: CC(C)c1ccc(F)cc1; CC(C)c1[c]cc(F)cc1 + [H]; 4.868
- phenyl: CC(C)c1ccc(-c2ccccc2)cc1; CC(C)c1[c]cc(-c2ccccc2)cc1 + [H]; 4.876
- hydroxymethyl: CC(C)c1ccc(CO)cc1; CC(C)c1[c]cc(CO)cc1 + [H]; 4.878

Deprotonation enthalpy

substituent: molecule; product; deprotonation enthalpy (eV)
- methylsulfonyl: CS(=O)(=O)CC(O)O; CS(=O)(=O)CC([O-])O; 15.069
- chloro: OC(O)CCl; [O-]C(O)CCl; 15.403
- hydroxy: OCC(O)O; [O-]C(O)CO; 15.425
- chloromethyl: OC(O)CCCl; [O-]C(O)CCCl; 15.446
- ethyl: CCCC(O)O; CCCC([O-])O; 15.770